# Conformers, computed (isolated molecules, atoms numbered as in the SMILES, hydrogens last, ±0.4 kJ/mol)

## COCC(=O)[C@H](O)CN

conformer	shape	relative energy (kJ/mol)
1	C1-O2-C3-C4 -176°; O2-C3-C4-O5 -149°; C3-C4-C6-O7 176°; C4-C6-O7-H16 5°; C4-C6-C8-N9 53°; hydrogen bond O7-H···O5 1.98 Å	0.00
2	C1-O2-C3-C4 -176°; O2-C3-C4-O5 -158°; C3-C4-C6-O7 -176°; C4-C6-O7-H16 -4°; C4-C6-C8-N9 63°; hydrogen bond O7-H···O5 2.01 Å	5.67
3	C1-O2-C3-C4 -177°; O2-C3-C4-O5 -159°; C3-C4-C6-O7 -175°; C4-C6-O7-H16 -9°; C4-C6-C8-N9 177°; hydrogen bond O7-H···O5 2.01 Å	5.91
4	C1-O2-C3-C4 -78°; O2-C3-C4-O5 5°; C3-C4-C6-O7 -50°; C4-C6-O7-H16 -87°; C4-C6-C8-N9 70°; hydrogen bond O7-H···N9 2.13 Å	9.39
5	C1-O2-C3-C4 -169°; O2-C3-C4-O5 -152°; C3-C4-C6-O7 -166°; C4-C6-O7-H16 -15°; C4-C6-C8-N9 -61°; hydrogen bond O7-H···O5 2.01 Å	10.39

## CSCBOC(C)=O

conformer	shape	relative energy (kJ/mol)
1	C1-S2-C3-B4 -88°; S2-C3-B4-O5 96°; C3-B4-O5-C6 -165°; B4-O5-C6-C7 -159°	0.00
2	C1-S2-C3-B4 88°; S2-C3-B4-O5 -92°; C3-B4-O5-C6 178°; B4-O5-C6-C7 -169°	0.56
3	C1-S2-C3-B4 -82°; S2-C3-B4-O5 92°; C3-B4-O5-C6 18°; B4-O5-C6-C7 -169°	3.75
4	C1-S2-C3-B4 178°; S2-C3-B4-O5 169°; C3-B4-O5-C6 -175°; B4-O5-C6-C7 -156°	10.06
5	C1-S2-C3-B4 180°; S2-C3-B4-O5 180°; C3-B4-O5-C6 0°; B4-O5-C6-C7 -179°	11.10

## C#C[C@H]1CC[C@H](OC)SC1

conformer	shape	relative energy (kJ/mol)
1	C5-C6-O7-C8 167°; C2 on C3 axial; O7 on C6 axial	0.00
2	C5-C6-O7-C8 167°; C2 on C3 equatorial; O7 on C6 equatorial	6.92
3	C5-C6-O7-C8 71°; C2 on C3 axial; O7 on C6 axial	14.34
4	C5-C6-O7-C8 -55°; C2 on C3 equatorial; O7 on C6 equatorial	15.75
5	C5-C6-O7-C8 92°; C2 on C3 equatorial; O7 on C6 equatorial	17.56

## C#C[C@H]1CC[C@@H](OC)SC1

conformer	shape	relative energy (kJ/mol)
1	C5-C6-O7-C8 -168°; C2 on C3 equatorial; O7 on C6 axial	0.00
2	C5-C6-O7-C8 -71°; C2 on C3 equatorial; O7 on C6 axial	14.36
3	C5-C6-O7-C8 -168°; C2 on C3 axial; O7 on C6 equatorial	15.60
4	C5-C6-O7-C8 -168°	18.34
5	C5-C6-O7-C8 55°; C2 on C3 axial; O7 on C6 equatorial	22.68

## CC(=O)c1cc(NS(=O)(=O)c2nnon2)c[nH]1

conformer	shape	relative energy (kJ/mol)
1	C1-C2-C4-C5 -1°; C5-C6-N7-S8 -104°; C6-N7-S8-O9 -54°; N7-S8-C11-N12 50°	0.00
2	C1-C2-C4-C5 1°; C5-C6-N7-S8 -72°; C6-N7-S8-O9 51°; N7-S8-C11-N12 -49°	1.61
3	C1-C2-C4-C5 2°; C5-C6-N7-S8 106°; C6-N7-S8-O9 -179°; N7-S8-C11-N12 160°	2.26
4	C1-C2-C4-C5 1°; C5-C6-N7-S8 -76°; C6-N7-S8-O9 43°; N7-S8-C11-N12 162°	3.21

## FC(F)(F)O[C@H]1CCc2cncc(SCc3ccc(Cl)cc3)c2C1

conformer	shape	relative energy (kJ/mol)
1	F1-C2-O5-C6 63°; C2-O5-C6-C7 150°; C12-C13-S14-C15 -78°; C13-S14-C15-C16 -56°; S14-C15-C16-C17 -82°	0.00
2	F1-C2-O5-C6 61°; C2-O5-C6-C7 142°; C12-C13-S14-C15 -77°; C13-S14-C15-C16 -56°; S14-C15-C16-C17 95°	0.24
3	F1-C2-O5-C6 -62°; C2-O5-C6-C7 132°; C12-C13-S14-C15 69°; C13-S14-C15-C16 52°; S14-C15-C16-C17 -102°	3.32